# Calculated reaction enthalpies from bond strengths (gas phase, 298.15 K, bond dissociation enthalpies in kcal/mol, machine-learned potential, ±0.5 kcal/mol)

CC(=O)Oc1nc(C=O)co1 + [H][H] (hydrogen) -> CC=O (acetaldehyde) + O=Cc1coc(O)n1: ΔH -0.9 kcal/mol
  broken: C-O in CC(=O)Oc1nc(C=O)co1 64.3, H-H in [H][H] (hydrogen) 104.1
  formed: C-H in CC=O (acetaldehyde) 89.1, O-H in O=Cc1coc(O)n1 80.2